# Enthalpies of isomers (computed, gas phase, 298.15 K, ±1 kJ/mol)

## C14H16O4

isomer: enthalpy above the lowest of these (kJ/mol)
C=C(CO/C=C/c1ccc(OC)cc1)C(=O)OC: 0.0
C=C(CO/C=C\c1ccc(OC)cc1)C(=O)OC: 0.5

## C7H14BrO3P

COP(=O)(OC)[C@H]1CCC[C@@H]1Br: 0.0
COP(=O)(OC)[C@H]1CCC[C@H]1Br: 6.0